## Isomers (computed, isolated molecules, 298.15 K)

### C8H13NO2 (±0.5 kcal/mol)

isomer	ΔH relative to the lowest isomer listed (kcal/mol)
CC(=O)CNC(=O)CC1CC1	0.0
C=C(/C=C\NC(C)=O)CCO	3.3
CC(C)(C)c1cc(CO)on1	21.2
C=C(C)COC(=N)C[C@@H]1CO1	37.6
COC(=O)CC#CCN(C)C	39.5
CON1C[C@@H](C2CC2)CC1=O	45.9

### C16H27ClNO3PS (±0.3 kcal/mol)

isomer	ΔH relative to the lowest isomer listed (kcal/mol)
C=C[C@@H]1O[C@@]2(O[C@]3(OC)CC[C@@H](Cl)NC3)CC[C@@]2(P(C)C)CS1	0.0
C=C[C@@H]1O[C@@]2(O[C@]3(OC)CC[C@H](Cl)NC3)CC[C@]2(P(C)C)CS1	5.1
C=C[C@@H]1O[C@]2(O[C@@]3(OC)CC[C@H](Cl)NC3)CC[C@@]2(P(C)C)CS1	11.7

### C11H20O3S (±0.2 kcal/mol)

isomer	ΔH relative to the lowest isomer listed (kcal/mol)
CC(C)(C)[C@@H]1C[C@H](S(C)(=O)=O)CCC1=O	0.0
CC(C)(C)[C@@H]1C[C@@H](S(C)(=O)=O)CCC1=O	0.4

### C8H18N3OPSi (±0.6 kcal/mol)

isomer	ΔH relative to the lowest isomer listed (kcal/mol)
CC[P@@](C)c1nnc(O)n1[Si](C)(C)C	0.0
CP(C)C[Si](C)(C)c1nnc(CO)[nH]1	18.2

### C9H17O2P (±0.2 kcal/mol)

isomer	ΔH relative to the lowest isomer listed (kcal/mol)
CP(C)[C@H]1CC[C@H](C(=O)O)CC1	0.0
CP(C)[C@H]1CC[C@@H](C(=O)O)CC1	0.6

### C15H15FO (±0.3 kcal/mol)

isomer	ΔH relative to the lowest isomer listed (kcal/mol)
C=C[C@@H](OC/C=C\C#CC)c1ccc(F)cc1	0.0
C=C[C@@H](OC/C=C/C#CC)c1ccc(F)cc1	1.2